## Bonds broken and formed, computed (isolated molecules, 298.15 K, bond dissociation enthalpies in kJ/mol, machine-learned potential, ±2 kJ/mol)

CCCN=CCF + F → CF + CCN=CCF; broken C-C in CCCN=CCF 379, F-H in F 570; formed C-F in CF 461, C-H in CCN=CCF 428; ΔH 949 - 889 = 60 kJ/mol

O=NCCCF + Cl → O=NCCl + CCF; broken C-C in O=NCCCF 255, Cl-H in Cl 431; formed C-Cl in O=NCCl 212, C-H in CCF 431; ΔH 686 - 643 = 43 kJ/mol

Oc1cncc(S)c1 + N → Nc1cncc(O)c1 + S; broken C-S in Oc1cncc(S)c1 367, N-H in N 449; formed C-N in Nc1cncc(O)c1 437, S-H in S 380; ΔH 816 - 817 = -1 kJ/mol

NC(=O)c1ncc[nH]1 + OO → Oc1ncc[nH]1 + NC(=O)O; broken C-C in NC(=O)c1ncc[nH]1 468, O-O in OO 210; formed C-O in Oc1ncc[nH]1 499, C-O in NC(=O)O 457; ΔH 678 - 956 = -278 kJ/mol

COCc1cc(C(=O)OC)n[nH]1 + OO → COCO + COC(=O)c1cc(O)[nH]n1; broken C-C in COCc1cc(C(=O)OC)n[nH]1 450, O-O in OO 210; formed C-O in COCO 409, C-O in COC(=O)c1cc(O)[nH]n1 487; ΔH 660 - 896 = -236 kJ/mol